# Conformers, calculated (gas phase, atoms numbered as in the SMILES, hydrogens last, ±0.1 kcal/mol)

## CC(=O)OCOC(=O)/C=C/C1CC1

conformer: shape, ΔE (kcal/mol)
- 1: C1-C2-O4-C5 177°; C2-O4-C5-O6 -81°; O4-C5-O6-C7 -83°; C5-O6-C7-O8 -2°; O6-C7-C9-C10 180°, 0.00
- 2: C1-C2-O4-C5 176°; C2-O4-C5-O6 -82°; O4-C5-O6-C7 -83°; C5-O6-C7-O8 -3°; O6-C7-C9-C10 179°, 0.06
- 3: C1-C2-O4-C5 -180°; C2-O4-C5-O6 180°; O4-C5-O6-C7 179°; C5-O6-C7-O8 0°; O6-C7-C9-C10 -180°, 0.71
- 4: C1-C2-O4-C5 -179°; C2-O4-C5-O6 81°; O4-C5-O6-C7 179°; C5-O6-C7-O8 -2°; O6-C7-C9-C10 -180°, 0.90
- 5: C1-C2-O4-C5 -177°; C2-O4-C5-O6 179°; O4-C5-O6-C7 -81°; C5-O6-C7-O8 -3°; O6-C7-C9-C10 180°, 0.93

## CC(=O)OCOC(=O)/C=C/OC(F)(F)F

- 1: C1-C2-O4-C5 179°; C2-O4-C5-O6 -79°; O4-C5-O6-C7 -83°; C5-O6-C7-O8 -4°; O6-C7-C9-C10 -4°, 0.00
- 2: C1-C2-O4-C5 178°; C2-O4-C5-O6 -79°; O4-C5-O6-C7 -83°; C5-O6-C7-O8 -5°; O6-C7-C9-C10 -4°, 0.00
- 3: C1-C2-O4-C5 179°; C2-O4-C5-O6 -81°; O4-C5-O6-C7 -83°; C5-O6-C7-O8 -3°; O6-C7-C9-C10 179°, 0.00
- 4: C1-C2-O4-C5 -179°; C2-O4-C5-O6 81°; O4-C5-O6-C7 -179°; C5-O6-C7-O8 -2°; O6-C7-C9-C10 -180°, 0.81
- 5: C1-C2-O4-C5 179°; C2-O4-C5-O6 -82°; O4-C5-O6-C7 -86°; C5-O6-C7-O8 -2°; O6-C7-C9-C10 179°, 0.94

## CC(=O)OCOC(=O)/C=C\OC(F)(F)F

- 1: C1-C2-O4-C5 -178°; C2-O4-C5-O6 82°; O4-C5-O6-C7 83°; C5-O6-C7-O8 2°; O6-C7-C9-C10 -179°, 0.00
- 2: C1-C2-O4-C5 180°; C2-O4-C5-O6 -82°; O4-C5-O6-C7 -82°; C5-O6-C7-O8 -1°; O6-C7-C9-C10 -179°, 0.05
- 3: C1-C2-O4-C5 177°; C2-O4-C5-O6 -82°; O4-C5-O6-C7 -82°; C5-O6-C7-O8 -3°; O6-C7-C9-C10 -2°, 0.44
- 4: C1-C2-O4-C5 176°; C2-O4-C5-O6 -79°; O4-C5-O6-C7 175°; C5-O6-C7-O8 4°; O6-C7-C9-C10 7°, 0.92
- 5: C1-C2-O4-C5 -178°; C2-O4-C5-O6 179°; O4-C5-O6-C7 -81°; C5-O6-C7-O8 -3°; O6-C7-C9-C10 -179°, 0.99

## CC(=O)OCOC(=O)/C=C/S

- 1: C1-C2-O4-C5 178°; C2-O4-C5-O6 -82°; O4-C5-O6-C7 -83°; C5-O6-C7-O8 -2°; O6-C7-C9-C10 179°, 0.00
- 2: C1-C2-O4-C5 178°; C2-O4-C5-O6 -79°; O4-C5-O6-C7 -83°; C5-O6-C7-O8 -4°; O6-C7-C9-C10 -3°, 0.21
- 3: C1-C2-O4-C5 178°; C2-O4-C5-O6 -81°; O4-C5-O6-C7 -83°; C5-O6-C7-O8 -3°; O6-C7-C9-C10 179°, 0.29
- 4: C1-C2-O4-C5 -178°; C2-O4-C5-O6 79°; O4-C5-O6-C7 83°; C5-O6-C7-O8 4°; O6-C7-C9-C10 3°, 0.49
- 5: C1-C2-O4-C5 179°; C2-O4-C5-O6 -81°; O4-C5-O6-C7 -180°; C5-O6-C7-O8 2°; O6-C7-C9-C10 -179°, 0.96

## CC(=O)OCOC(=O)/C=C\S

- 1: C1-C2-O4-C5 178°; C2-O4-C5-O6 -83°; O4-C5-O6-C7 -82°; C5-O6-C7-O8 -3°; O6-C7-C9-C10 179°, 0.00
- 2: C1-C2-O4-C5 179°; C2-O4-C5-O6 -82°; O4-C5-O6-C7 -179°; C5-O6-C7-O8 2°; O6-C7-C9-C10 -179°, 0.94
- 3: C1-C2-O4-C5 176°; C2-O4-C5-O6 -167°; O4-C5-O6-C7 79°; C5-O6-C7-O8 2°; O6-C7-C9-C10 180°, 0.94
- 4: C1-C2-O4-C5 178°; C2-O4-C5-O6 -83°; O4-C5-O6-C7 -84°; C5-O6-C7-O8 -3°; O6-C7-C9-C10 178°, 1.47
- 5: C1-C2-O4-C5 179°; C2-O4-C5-O6 -71°; O4-C5-O6-C7 -86°; C5-O6-C7-O8 -7°; O6-C7-C9-C10 -13°, 1.92

## CC(C)(C)/C=C\C(=O)OCC1CCC1

- 1: C1-C2-C5-C6 -65°; C5-C6-C7-O8 7°; C6-C7-O9-C10 180°; C7-O9-C10-C11 -179°; O9-C10-C11-C12 54°, 0.00
- 2: C1-C2-C5-C6 61°; C5-C6-C7-O8 1°; C6-C7-O9-C10 180°; C7-O9-C10-C11 -82°; O9-C10-C11-C12 -65°, 0.03
- 3: C1-C2-C5-C6 -59°; C5-C6-C7-O8 -5°; C6-C7-O9-C10 -180°; C7-O9-C10-C11 178°; O9-C10-C11-C12 -69°, 0.03
- 4: C1-C2-C5-C6 67°; C5-C6-C7-O8 -10°; C6-C7-O9-C10 -178°; C7-O9-C10-C11 81°; O9-C10-C11-C12 168°, 0.06
- 5: C1-C2-C5-C6 -58°; C5-C6-C7-O8 -6°; C6-C7-O9-C10 -180°; C7-O9-C10-C11 -179°; O9-C10-C11-C12 169°, 0.39